A relaxed molecule: computed positions (pm); atoms in the order of the SMILES, hydrogens last

O=C(O)N(c1ccccc1)C1CC1

{"atoms": ["O", "C", "O", "N", "C", "C", "C", "C", "C", "C", "C", "C", "C", "H", "H", "H", "H", "H", "H", "H", "H", "H", "H", "H"],
 "positions": [[-113.0, -179.9, -197.2], [-49.3, -77.4, -202.3], [-12.3, -20.9, -319.7], [-5.2, -4.1, -95.4], [-49.4, -37.7, 35.9], [-47.6, -169.7, 80.4], [-88.9, -199.2, 209.8], [-131.2, -98.3, 295.6], [-132.0, 33.2, 250.9], [-91.6, 63.6, 121.5], [60.4, 122.3, -116.3], [177.2, 153.9, -27.9], [198.9, 122.0, -172.9], [-47.6, -80.5, -386.6], [-15.4, -248.3, 14.1], [-87.6, -301.9, 243.5], [-162.9, -122.0, 396.1], [-164.5, 112.7, 316.5], [-92.6, 166.1, 87.3], [-4.3, 204.1, -145.2], [188.4, 256.0, 5.3], [204.6, 78.6, 44.4], [240.8, 25.5, -196.9], [224.7, 201.8, -240.7]]}